Deprotonation enthalpies, computed (isolated molecules, 298.15 K, machine-learned potential, ±1.8 kJ/mol)

**CC(=O)CSCN**

| ion formed | atom | deprotonation enthalpy (kJ/mol) |
| --- | --- | --- |
| CC(=O)[CH-]SCN | C | 1469 |
| [CH2-]C(=O)CSCN | C | 1490 |

**Cc1cnn[nH]1**

| ion formed | atom | deprotonation enthalpy (kJ/mol) |
| --- | --- | --- |
| Cc1cnn[n-]1 | N | 1437 |